Calculated enthalpies of homolysis (gas phase, 298.15 K, some bonds left out, ±2 kJ/mol):

CC(=O)ON1CCC([N+](=O)[O-])C1:

bond	radicals formed	enthalpy of homolysis (kJ/mol)
N-O	CC([O])=O + O=[N+]([O-])C1CC[N]C1	216.2
C-N	CC(=O)ON1C[CH]CC1 + O=[N+][O-]	253.7
C-O	acetyl radical (C[C]=O) + [O]N1CCC([N+](=O)[O-])C1	280.1
C-C	methyl radical ([CH3]) + O=[C]ON1CCC([N+](=O)[O-])C1	385.4
C-H	CC(=O)ON1[CH]C([N+](=O)[O-])CC1 + hydrogen atom ([H])	385.9
C-H	CC(=O)ON1CC[C]([N+](=O)[O-])C1 + hydrogen atom ([H])	397.9
C-H	CC(=O)ON1C[CH]C([N+](=O)[O-])C1 + hydrogen atom ([H])	412.7
C-H	[CH2]C(=O)ON1CCC([N+](=O)[O-])C1 + hydrogen atom ([H])	413.5

NC(=O)CNC[N+](=O)[O-]:

bond	radicals formed	enthalpy of homolysis (kJ/mol)
C-N	[CH2]NCC(N)=O + O=[N+][O-]	239.6
C-C	N[C]=O + [CH2]NC[N+](=O)[O-]	342.5
C-N	[CH2]C(N)=O + [NH]C[N+](=O)[O-]	345.4
C-H	NC(=O)CN[CH][N+](=O)[O-] + hydrogen atom ([H])	356.3
C-N	[NH]CC(N)=O + [CH2][N+](=O)[O-]	357.3
C-H	NC(=O)[CH]NC[N+](=O)[O-] + hydrogen atom ([H])	370.8
N-H	NC(=O)C[N]C[N+](=O)[O-] + hydrogen atom ([H])	418.6
C-N	amino radical ([NH2]) + O=[C]CNC[N+](=O)[O-]	421.5
N-H	[NH]C(=O)CNC[N+](=O)[O-] + hydrogen atom ([H])	475.8